Binding of pairs of molecules, computed (gas phase, best geometry found, against the relaxed molecules far apart, from a machine-learned potential, ±0.004 eV)

| pair | energy gained on contact (eV) | closest contact |
| --- | --- | --- |
| O=c1cc[nH]c(=O)[nH]1 (uracil) with ClCl (chlorine) | 0.211 | H···Cl 2.60 Å |
| FC(F)(F)CBr with CN(C)C (trimethylamine) | 0.260 | H···N 2.21 Å |
| OC[C@@H]1C[C@@H]1S with CN (methylamine) | 0.217 | H···N 2.20 Å |
| C=C=CCCF with C#N (hydrogen cyanide) | 0.233 | F···H 2.04 Å |
| C#CCCN=C with CCl (chloromethane) | 0.177 | N···H 2.52 Å |
| C/N=C/C1CC1 with F (hydrogen fluoride) | 0.607 | N···H 1.65 Å |
| On1cccc1 with Br (hydrogen bromide) | 0.287 | C···H 2.43 Å |
| CC(C)(N)C#N with Nc1ccccc1 (aniline) | 0.372 | N···H 2.32 Å |